## Effects of one substituent (calculated, isolated molecules, 298.15 K, machine-learned potential, ±2 kJ/mol)

### Bond dissociation enthalpy

substituent,molecule,product,bond dissociation enthalpy (kJ/mol)
hydroxymethyl,OCCCCCl,OCC[CH]CCl + [H],406.7
aminomethyl,NCCCCCl,NCC[CH]CCl + [H],408.7
H,CCCCl,C[CH]CCl + [H],408.8
2-hydroxyethyl,OCCCCCCl,OCCC[CH]CCl + [H],409.7
mercapto,SCCCCl,SC[CH]CCl + [H],409.7
isopropenyl,C=C(C)CCCCl,C=C(C)C[CH]CCl + [H],410.4
phenyl,ClCCCc1ccccc1,ClC[CH]Cc1ccccc1 + [H],412.4
propargyl,C#CCCCCCl,C#CCC[CH]CCl + [H],413.2
4-pyridyl,ClCCCc1ccncc1,ClC[CH]Cc1ccncc1 + [H],413.2
4-nitrophenyl,O=[N+]([O-])c1ccc(CCCCl)cc1,O=[N+]([O-])c1ccc(C[CH]CCl)cc1 + [H],413.4
carboxy,O=C(O)CCCCl,O=C(O)C[CH]CCl + [H],416.2
ethynyl,C#CCCCCl,C#CC[CH]CCl + [H],416.2

### Deprotonation enthalpy

substituent,molecule,product,deprotonation enthalpy (kJ/mol)
carbamoyl,NC(=O)CCCCC=O,NC(=O)CCC[CH-]C=O,1442.1
acetamido,CC(=O)NCCCCC=O,CC(=O)NCCC[CH-]C=O,1443.7
hydroxymethyl,O=CCCCCCO,O=C[CH-]CCCCO,1460.8
cyano,N#CCCCCC=O,N#CCCC[CH-]C=O,1472.3
trifluoromethyl,O=CCCCCC(F)(F)F,O=C[CH-]CCCC(F)(F)F,1483.8
bromo,O=CCCCCBr,O=C[CH-]CCCBr,1486.5
chloro,O=CCCCCCl,O=C[CH-]CCCCl,1489.2
acetoxy,CC(=O)OCCCCC=O,CC(=O)OCCC[CH-]C=O,1497.8
aminomethyl,NCCCCCC=O,NCCCC[CH-]C=O,1508.7
vinyl,C=CCCCCC=O,C=CCCC[CH-]C=O,1511.7
isopropyl,CC(C)CCCCC=O,CC(C)CCC[CH-]C=O,1514.6
dimethylamino,CN(C)CCCCC=O,CN(C)CCC[CH-]C=O,1522.3

### Loss of water

substituent,molecule,product,reaction enthalpy (kJ/mol)
tert-butyl,Cc1ccc(C(O)(C#N)CC(C)(C)C)cc1,Cc1ccc(C(C#N)=CC(C)(C)C)cc1 + O,15.1
mercapto,Cc1ccc(C(O)(C#N)CS)cc1,Cc1ccc(C(C#N)=CS)cc1 + O,17.5
cyclobutyl,Cc1ccc(C(O)(C#N)CC2CCC2)cc1,Cc1ccc(C(C#N)=CC2CCC2)cc1 + O,18.3
acetoxy,CC(=O)OCC(O)(C#N)c1ccc(C)cc1,CC(=O)OC=C(C#N)c1ccc(C)cc1 + O,22.7
H,Cc1ccc(C(C)(O)C#N)cc1,C=C(C#N)c1ccc(C)cc1 + O,30.5
nitro,Cc1ccc(C(O)(C#N)C[N+](=O)[O-])cc1,Cc1ccc(C(C#N)=C[N+](=O)[O-])cc1 + O,44.2